A relaxed molecule: computed positions (Å); atoms in the order of the SMILES, hydrogens last

## C[Si](C)(C)[SiH2]OCO

atom x y z
C1 1.763 0.878 -0.241
Si2 0.312 0.358 0.821
C3 0.902 0.100 2.584
C4 -1.011 1.683 0.800
Si5 -0.567 -1.689 0.102
O6 -1.442 -1.636 -1.310
C7 -0.853 -1.240 -2.514
O8 -0.663 0.149 -2.580
H9 2.549 0.122 -0.226
H10 2.189 1.812 0.130
H11 1.451 1.028 -1.274
H12 0.086 -0.205 3.240
H13 1.324 1.026 2.982
H14 1.677 -0.666 2.636
H15 -1.868 1.402 1.415
H16 -1.367 1.866 -0.215
H17 -0.613 2.622 1.189
H18 -1.511 -2.241 1.095
H19 0.538 -2.668 -0.079
H20 -1.506 -1.584 -3.315
H21 0.141 -1.676 -2.632
H22 -1.529 0.560 -2.608